# Proton affinities of CSc1cc(F)[nH]n1, computed (isolated molecules, 298.15 K, from a machine-learned potential, ±1.9 kJ/mol)

| ion formed | atom | proton affinity (kJ/mol) |
| --- | --- | --- |
| CSc1cc(F)[nH][nH+]1 | N | 889.4 |
| C[SH+]c1cc(F)[nH]n1 | S | 821.2 |